Conformers of CN(/C=C/CF)CS (calculated, gas phase, atoms numbered as in the SMILES, hydrogens last, machine-learned potential, ±0.4 kJ/mol)

conformer: shape | ΔE (kJ/mol)
1: C1-N2-C3-C4 7°; C3-C4-C5-F6 -107°; C1-N2-C7-S8 65°; N2-C7-S8-H18 67° | 0.00
2: C1-N2-C3-C4 -8°; C3-C4-C5-F6 -112°; C1-N2-C7-S8 -65°; N2-C7-S8-H18 -66° | 0.13
3: C1-N2-C3-C4 -156°; C3-C4-C5-F6 -112°; C1-N2-C7-S8 70°; N2-C7-S8-H18 64° | 0.72
4: C1-N2-C3-C4 -7°; C3-C4-C5-F6 108°; C1-N2-C7-S8 -70°; N2-C7-S8-H18 168° | 8.29
5: C1-N2-C3-C4 -154°; C3-C4-C5-F6 -5°; C1-N2-C7-S8 69°; N2-C7-S8-H18 63° | 8.39